Calculated reaction energies (isolated molecules, 298.15 K, machine-learned potential, ±0.04 eV)

reaction: type, ΔH (eV)
- Nc1cccc2ccc([N+](=O)[O-])cc12 + ClCl -> Nc1ccc(Cl)c2ccc([N+](=O)[O-])cc12 + Cl: chlorination of the aromatic ring, -1.227
- O=C(O)c1ccc2cccc(Br)c2c1 + CN -> CNC(=O)c1ccc2cccc(Br)c2c1 + O: condensation of the acid with methylamine, -0.267
- O=C(O)c1ccc2cccc(C(=O)O)c2c1 + CN -> CNC(=O)c1ccc2cccc(C(=O)O)c2c1 + O: condensation of the acid with methylamine, -0.308